Relaxed molecules: calculated positions (Å); atoms in no particular order

H1: at (-2.566, 0.133, 0.604)
H2: at (2.883, 1.240, -2.202)
C3: at (0.786, 0.350, 0.373)
C4: at (0.334, 1.237, -0.776)
C5: at (2.410, 0.265, -2.311)
H6: at (2.701, -0.189, -3.255)
C7: at (-0.460, -0.150, 1.108)
F8: at (-0.615, -3.128, 2.869)
S9: at (0.636, 0.476, -2.418)
H10: at (-1.594, -0.760, -0.589)
O11: at (-0.253, -1.498, 1.508)
H12: at (2.660, -0.383, -1.476)
O13: at (0.032, -0.875, -2.396)
H14: at (-1.406, 2.231, 0.030)
H15: at (-0.575, 0.489, 1.991)
F16: at (-0.320, -1.166, 3.709)
O17: at (1.920, 0.090, 0.677)
C18: at (-1.594, 0.066, 0.122)
H19: at (0.880, 2.181, -0.787)
C20: at (-1.184, 1.363, -0.591)
C21: at (-0.822, -1.843, 2.670)
H22: at (-1.707, 1.492, -1.538)
F23: at (-2.144, -1.619, 2.678)

SMILES: C[S@@](=O)[C@H]1CC[C@@H](OC(F)(F)F)C1=O

---

N1: at (-0.131, 0.065, 0.276)
C2: at (0.692, 2.863, 0.102)
H3: at (0.906, -1.625, 1.992)
H4: at (-1.378, -1.485, 0.933)
O5: at (-2.052, 0.364, -0.888)
H6: at (-3.235, 2.077, -1.063)
H7: at (-3.746, 0.618, -1.934)
H8: at (0.365, -3.132, 1.221)
O9: at (0.918, 4.040, -0.011)
O10: at (1.527, 2.021, 0.682)
C11: at (-0.628, 2.316, -0.455)
H12: at (3.731, -2.599, 0.068)
H13: at (1.115, 1.114, 0.656)
C14: at (-0.917, 0.847, -0.339)
H15: at (-0.658, 2.622, -1.500)
H16: at (-2.387, 1.576, -2.549)
C17: at (-2.894, 1.227, -1.652)
H18: at (3.192, -2.146, 1.699)
H19: at (2.718, -3.716, 1.010)
O20: at (1.787, -2.060, 0.179)
C21: at (0.667, -2.095, 1.029)
H22: at (-0.629, -1.761, -0.636)
H23: at (-1.417, 2.882, 0.041)
C24: at (2.912, -2.664, 0.778)
C25: at (-0.458, -1.349, 0.360)

SMILES: COCC/N=C(/CC(=O)O)OC